Conformers (calculated, gas phase, atoms numbered as in the SMILES, hydrogens last, from a machine-learned potential, ±0.4 kJ/mol)

C#Cc1ccnc(CCO)c1NC(=O)C1(C(C)(C)C)CCCC1

conformer,shape,relative energy (kJ/mol)
1,N6-C7-C8-C9 -92°; C7-C8-C9-O10 -69°; C8-C9-O10-H31 169°; C7-C11-N12-C13 125°; C11-N12-C13-O14 1°; hydrogen bond N12-H···O10 2.01 Å,0.0
2,N6-C7-C8-C9 -92°; C7-C8-C9-O10 -68°; C8-C9-O10-H31 170°; C7-C11-N12-C13 120°; C11-N12-C13-O14 4°; hydrogen bond N12-H···O10 2.02 Å,1.0
3,N6-C7-C8-C9 0°; C7-C8-C9-O10 63°; C8-C9-O10-H31 -68°; C7-C11-N12-C13 -70°; C11-N12-C13-O14 13°; hydrogen bond O10-H···N6 2.14 Å,4.2
4,N6-C7-C8-C9 31°; C7-C8-C9-O10 -71°; C8-C9-O10-H31 56°; C7-C11-N12-C13 -64°; C11-N12-C13-O14 10°; hydrogen bond O10-H···N6 2.03 Å,8.3
5,N6-C7-C8-C9 -70°; C7-C8-C9-O10 -136°; C8-C9-O10-H31 72°; C7-C11-N12-C13 -58°; C11-N12-C13-O14 4°; hydrogen bond O10-H···O14 2.03 Å,8.9

Cc1ccc2cc(C)c(S(N)(=O)=O)cc2c1

conformer,shape,relative energy (kJ/mol)
1,C7-C9-S10-N11 -65°; C9-S10-N11-H26 134°,0.0
2,C7-C9-S10-N11 -68°; C9-S10-N11-H26 -63°,3.5
3,C7-C9-S10-N11 179°; C9-S10-N11-H26 -115°,4.2

C=C[C@H](N/C=C/CCl)c1cccs1

conformer,shape,relative energy (kJ/mol)
1,C1-C2-C3-N4 -132°; C2-C3-N4-C5 80°; C3-N4-C5-C6 -15°; C5-C6-C7-Cl8 -113°; C2-C3-C9-C10 -116°,0.0
2,C1-C2-C3-N4 -118°; C2-C3-N4-C5 175°; C3-N4-C5-C6 -148°; C5-C6-C7-Cl8 -114°; C2-C3-C9-C10 -100°,0.3
3,C1-C2-C3-N4 -12°; C2-C3-N4-C5 170°; C3-N4-C5-C6 -13°; C5-C6-C7-Cl8 108°; C2-C3-C9-C10 -114°,0.8
4,C1-C2-C3-N4 12°; C2-C3-N4-C5 179°; C3-N4-C5-C6 -146°; C5-C6-C7-Cl8 -114°; C2-C3-C9-C10 -108°,2.4
5,C1-C2-C3-N4 14°; C2-C3-N4-C5 165°; C3-N4-C5-C6 15°; C5-C6-C7-Cl8 -108°; C2-C3-C9-C10 91°,4.1

C=C[C@H](N/C=C\CCl)c1cccs1

conformer,shape,relative energy (kJ/mol)
1,C1-C2-C3-N4 117°; C2-C3-N4-C5 168°; C3-N4-C5-C6 163°; C5-C6-C7-Cl8 -70°; C2-C3-C9-C10 102°,0.0
2,C1-C2-C3-N4 -117°; C2-C3-N4-C5 179°; C3-N4-C5-C6 -160°; C5-C6-C7-Cl8 69°; C2-C3-C9-C10 -104°,1.9
3,C1-C2-C3-N4 -122°; C2-C3-N4-C5 161°; C3-N4-C5-C6 164°; C5-C6-C7-Cl8 -69°; C2-C3-C9-C10 126°,3.4
4,C1-C2-C3-N4 10°; C2-C3-N4-C5 -178°; C3-N4-C5-C6 -160°; C5-C6-C7-Cl8 68°; C2-C3-C9-C10 -114°,3.9